**Tautomers (computed, isolated molecules, 298.15 K, ±0.5 kcal/mol)**

tautomer A,tautomer B,ΔH (A to B) (kcal/mol),ΔG (A to B) (kcal/mol)
CC(CC[N+](=O)[O-])C(N)=O,CC(CC=[N+]([O-])O)=C(N)O,34.2,34.1
CC(CC[N+](=O)[O-])C(N)=O,CC(CC[N+](=O)[O-])C(=N)O,14.3,14.0
CC(CC[N+](=O)[O-])C(N)=O,CC(CC=[N+]([O-])O)C(N)=O,12.2,11.3
CC(CC[N+](=O)[O-])C(N)=O,CC(CC[N+](=O)[O-])=C(N)O,22.4,22.4